Tautomeric equilibria (calculated, isolated molecules, 298.15 K, ±0.9 kcal/mol):

tautomer A	tautomer B	ΔH (A to B) (kcal/mol)	ΔG (A to B) (kcal/mol)	B at equilibrium (%)
Cc1cccc(NC(=O)C2OCCCC3CCCC32)c1	Cc1cccc(N=C(O)C2OCCCC3CCCC32)c1	13.3	13.2	<1
Cc1cccc(NC(=O)C2OCCCC3CCCC32)c1	Cc1cccc(NC(O)=C2OCCCC3CCCC23)c1	24.7	24.4	<1